Geometry, computed (gas phase, Å, at the energy minimum):

28
C11H13NO3
H 3.41 0.85 -0.49
C 4.64 -2.46 0.99
H 5.67 -2.60 0.67
C -1.06 0.20 0.11
O 2.27 -1.49 1.47
H 4.00 -3.24 0.58
O 4.25 -1.18 0.49
C 3.02 -0.80 0.82
C -3.64 2.08 -1.93
C -3.23 -0.72 0.59
C -3.03 1.11 -0.96
C 1.31 0.87 -0.21
H -1.40 -1.43 1.46
H -3.85 -1.44 1.12
H 0.63 -0.58 1.00
H -4.89 0.19 -0.43
H 4.57 -2.48 2.08
O 1.15 1.75 -1.04
C -1.86 -0.73 0.79
H 2.90 1.27 1.13
H -1.03 1.82 -1.29
C 2.72 0.58 0.30
N 0.32 0.14 0.36
C -3.82 0.19 -0.28
H -3.46 1.76 -2.96
H -4.72 2.16 -1.79
H -3.21 3.07 -1.82
C -1.65 1.11 -0.77
SMILES: COC(=O)CC(=O)Nc1cccc(C)c1

30
C11H14N2O3
H 1.26 1.80 0.18
C 3.14 -0.61 1.66
C -4.99 -1.78 -1.98
C 3.48 1.89 1.74
H 4.04 -0.72 2.26
C 2.41 -1.72 1.28
H -4.86 -2.27 -1.02
H -4.66 -2.44 -2.77
C -1.00 0.88 -1.06
H -0.74 -1.11 -0.94
C -2.22 0.63 -1.94
C 2.74 0.67 1.27
H 0.69 -2.44 0.21
H -1.89 0.71 -2.97
H 1.96 2.85 2.69
C -2.93 -0.69 -1.82
N 2.90 2.55 2.91
O -4.24 -0.55 -2.01
H -2.92 1.44 -1.76
H 4.51 1.62 1.99
C 0.85 -0.30 0.11
H 2.81 1.88 3.66
H -6.02 -1.49 -2.12
O -2.41 -1.77 -1.61
N -0.31 -0.23 -0.67
C 1.59 0.82 0.49
O -0.69 2.03 -0.80
C 1.26 -1.57 0.51
H 3.53 2.62 0.94
H 2.72 -2.71 1.57
SMILES: COC(=O)CC(=O)Nc1cccc(CN)c1

27
C11H11NO4
H 1.29 0.28 0.39
H 1.95 -5.10 1.69
C -1.89 -0.48 -0.54
C -0.74 -3.11 0.39
H -3.29 0.93 -1.31
C -1.42 1.87 -0.87
H 2.15 4.86 -1.22
C 0.86 2.78 -0.27
H 1.59 5.19 0.43
O 0.36 3.95 -0.70
N -0.09 -1.91 0.37
H -2.57 -1.32 -0.60
H -0.49 -4.73 1.73
O 2.16 -3.14 1.37
C 0.28 0.41 0.02
C 1.50 -4.15 1.35
C -0.59 -0.67 -0.06
O -1.88 -3.30 0.04
H 0.86 -1.93 0.69
C 0.07 -4.29 0.90
O 1.98 2.65 0.15
C -2.29 0.79 -0.94
H 0.05 -5.06 0.13
C 1.28 5.05 -0.60
H 0.73 5.91 -0.96
C -0.13 1.67 -0.39
H -1.74 2.86 -1.18
SMILES: COC(=O)c1cccc(NC(=O)CC=O)c1

25
C10H10ClNO3
C 2.75 3.79 -0.80
C -0.72 -1.13 0.27
O 0.64 -2.85 1.21
H 2.65 4.70 -0.22
H -0.61 -5.09 0.81
C 0.35 -0.25 0.18
C -1.98 -0.74 -0.17
H -2.30 -5.04 1.38
O 0.47 3.79 -1.33
C -0.45 -2.48 0.83
H 3.04 4.05 -1.82
H -1.23 2.41 -1.20
O -1.55 -3.24 0.89
Cl 4.07 2.83 -0.09
H -2.81 -1.43 -0.10
C 1.38 3.13 -0.87
C 0.17 1.03 -0.35
H -3.13 0.84 -1.04
N 1.30 1.86 -0.41
H 2.16 1.47 -0.05
H 1.32 -0.58 0.52
H -0.97 -4.49 2.44
C -1.09 1.42 -0.79
C -1.33 -4.55 1.42
C -2.16 0.53 -0.70
SMILES: COC(=O)c1cccc(NC(=O)CCl)c1